Reaction thermochemistry, calculated (isolated molecules, 298.15 K, ±0.7 kcal/mol)

| reaction | heat of reaction (kcal/mol) | ΔG (kcal/mol) |
| --- | --- | --- |
| COC(=O)c1cc(SC)on1 + OO → COC(=O)c1cc(S(C)=O)on1 + O | -45.5 | -44.2 |
| CC(C)(C)c1cc(CO)ccn1 → CC(C)(C)c1cc(C=O)ccn1 + [H][H] | 15.5 | 7.2 |
| Nc1ccc(C=CC=C=O)cc1 + C → C=Cc1ccc(N)cc1 + CC=C=O | 8.9 | 6.5 |
| CCCNS(=O)(=O)Cc1ccccc1 + ClCl → CCCNS(=O)(=O)Cc1ccccc1Cl + Cl | -28.8 | -28.0 |
| CCc1ccc(C(C)(C)C)cc1Cl + ClCl → CCc1ccc(C(C)(C)CCl)cc1Cl + Cl | -28.4 | -27.7 |
| NC(=O)c1[nH]nnc1NO + O → N + O=C(O)c1[nH]nnc1NO | 2.8 | 3.0 |
| CC(=O)CC(=S)OCO → CC(=O)CC(=S)OC=O + [H][H] | 16.1 | 6.8 |
| CS(=O)(=O)c1cccnc1CN + ClCl → CS(=O)(=O)c1cccnc1C(N)Cl + Cl | -31.9 | -31.2 |
| COCC=CC(=O)CC(=O)OC + NO → COCC=CC(CC(=O)OC)=NO + O | -11.5 | -9.5 |
| O=C(O)c1nccnc1S → Sc1cnccn1 + O=C=O | -4.6 | -16.2 |
| CCC1CCC(CC(=O)O)C1=O + C#N → CCC1CCC(CC(=O)O)C1(O)C#N | -11.6 | 0.6 |
| C=Cc1cnc(C)c(S(=O)(=O)CC#N)c1N(C)C + BrBr → Cc1ncc(C(Br)CBr)c(N(C)C)c1S(=O)(=O)CC#N | -24.9 | -12.9 |